# Reaction thermochemistry (computed, gas phase, 298.15 K, ±0.7 kcal/mol)

reaction	reaction enthalpy (kcal/mol)	ΔG (kcal/mol)
NCc1cccc(CCO)c1 → NCc1cccc(CC=O)c1 + [H][H]	18.2	9.0
NCc1cccc(CN)c1 + ClCl → NCc1cccc(CN)c1Cl + Cl	-31.0	-29.6
Nc1ccc(-c2cccc(CCO)c2)cc1 → C=Cc1cccc(-c2ccc(N)cc2)c1 + O	7.8	-3.7